Bond strengths of CCc1cc(O)nc(NC(C)=O)c1 (computed, gas phase, 298.15 K, from a machine-learned potential, ±0.6 kcal/mol):

bond: radicals formed, bond dissociation enthalpy (kcal/mol)
C-C: [CH3] (methyl radical) + [CH2]c1cc(O)nc(NC(C)=O)c1, 79.4
C-C: [CH2]C (ethyl radical) + CC(=O)Nc1c[c]cc(O)n1, 103.4
C-O: CCc1c[c]nc(NC(C)=O)c1 + [OH] (hydroxyl radical), 114.9
C-N: CCc1c[c]nc(O)c1 + CC([NH])=O, 111.5
C-N: CCc1cc([NH])nc(O)c1 + C[C]=O (acetyl radical), 85.6
C-C: CCc1cc(O)nc(N[C]=O)c1 + [CH3] (methyl radical), 88.4
C-H: [CH2]Cc1cc(O)nc(NC(C)=O)c1 + [H] (hydrogen atom), 102.0
C-H: C[CH]c1cc(O)nc(NC(C)=O)c1 + [H] (hydrogen atom), 88.4
C-H: CCc1[c]c(O)nc(NC(C)=O)c1 + [H] (hydrogen atom), 115.9
O-H: CCc1cc([O])nc(NC(C)=O)c1 + [H] (hydrogen atom), 94.2
N-H: CCc1cc(O)nc([N]C(C)=O)c1 + [H] (hydrogen atom), 102.0
C-H: [CH2]C(=O)Nc1cc(CC)cc(O)n1 + [H] (hydrogen atom), 97.9
C-H: CCc1[c]c(NC(C)=O)nc(O)c1 + [H] (hydrogen atom), 115.2